## Computed enthalpies of isomers (isolated molecules, 298.15 K)

### C9H19NO2S (±0.2 kcal/mol)

isomer                             relative enthalpy (kcal/mol)
C[C@@]1(S)CCCC[C@@H]1C[C@H](O)NO   0.0
C[C@@]1(S)CCCC[C@@H]1C[C@@H](O)NO  0.4
C[C@@]1(S)CCCC[C@H]1C[C@@H](O)NO   2.4
C[C@@]1(S)CCCC[C@H]1C[C@H](O)NO    2.9

### C16H24N4O3S (±1 kcal/mol)

isomer                                                    relative enthalpy (kcal/mol)
CC(=O)N[C@@H]1CNC[C@@]1(C#N)NC(=O)[C@]12CCOCC[C@@H]1CCS2  0.0
CO[C@@]1(NC[C@]23CCCO[C@H]2OCCC3)Cc2nncnc2CS1             48.9